Calculated reaction enthalpies from bond strengths (isolated molecules, 298.15 K, bond dissociation enthalpies in kcal/mol, from a machine-learned potential, ±0.5 kcal/mol):

COCC(C)CC(=O)OC + O → COCC(O)CC(=O)OC + C: ΔH 5.4 kcal/mol
  broken: C-C in COCC(C)CC(=O)OC 90.1, O-H in O 118.6
  formed: C-O in COCC(O)CC(=O)OC 98.6, C-H in C 104.7